Molecules relaxed and distorted, calculated positions (Å). Atoms in the order of the SMILES, hydrogens last

## N#Cc1ccc(/C=C/C=C/C=C/Br)cc1

4.211 eV higher:
atom x y z
N1 6.810 -0.728 0.149
C2 5.701 -0.533 0.210
C3 4.378 -0.279 0.076
C4 3.990 1.062 0.053
C5 2.431 1.483 0.099
C6 1.464 0.477 0.033
C7 0.064 0.685 -0.090
C8 -0.921 -0.011 -0.023
C9 -2.243 0.409 -0.087
C10 -3.398 -0.441 0.047
C11 -4.680 -0.022 -0.237
C12 -5.840 -0.656 -0.188
Br13 -7.680 -0.133 -0.223
C14 1.984 -0.979 0.193
C15 3.365 -1.197 0.134
H16 4.728 1.892 -0.018
H17 2.240 2.492 -0.134
H18 -0.157 1.865 -0.229
H19 -0.902 -1.111 0.041
H20 -2.508 1.503 -0.234
H21 -3.288 -1.401 0.073
H22 -4.905 1.176 -0.211
H23 -5.833 -1.745 0.022
H24 1.181 -1.833 0.196
H25 3.580 -2.281 0.280

Relaxed:
atom x y z
N1 6.790 -0.798 0.269
C2 5.663 -0.536 0.216
C3 4.269 -0.212 0.151
C4 3.863 1.118 0.042
C5 2.512 1.417 -0.023
C6 1.539 0.413 0.019
C7 0.132 0.796 -0.054
C8 -0.930 -0.032 -0.021
C9 -2.289 0.438 -0.102
C10 -3.366 -0.375 -0.075
C11 -4.723 0.111 -0.158
C12 -5.781 -0.708 -0.133
Br13 -7.545 -0.079 -0.242
C14 1.966 -0.919 0.129
C15 3.311 -1.230 0.192
H16 4.604 1.903 0.008
H17 2.199 2.450 -0.108
H18 -0.055 1.861 -0.142
H19 -0.790 -1.104 0.068
H20 -2.441 1.510 -0.191
H21 -3.220 -1.447 0.013
H22 -4.875 1.180 -0.247
H23 -5.706 -1.781 -0.048
H24 1.242 -1.720 0.161
H25 3.632 -2.259 0.274

## Fc1ccc(C=C=CC[SiH3])cc1

0.939 eV higher:
atom x y z
F1 -2.783 3.311 2.451
C2 -2.467 2.198 1.689
C3 -1.170 2.285 1.186
C4 -0.697 1.150 0.430
C5 -1.499 0.017 0.213
C6 -1.094 -1.203 -0.498
C7 0.074 -1.279 -1.065
C8 1.170 -1.414 -1.777
C9 2.427 -1.942 -1.077
Si10 3.627 -0.463 -0.775
C11 -2.784 0.086 0.829
C12 -3.210 1.116 1.578
H13 -0.504 3.102 1.217
H14 0.271 1.195 -0.082
H15 -1.726 -2.019 -0.542
H16 1.350 -1.041 -2.763
H17 2.980 -2.696 -1.726
H18 2.239 -2.455 -0.104
H19 4.898 -0.943 -0.208
H20 3.883 0.212 -1.987
H21 2.956 0.462 0.175
H22 -3.480 -0.803 0.703
H23 -4.245 1.207 2.010

Relaxed:
atom x y z
F1 -2.817 3.288 2.385
C2 -2.403 2.216 1.688
C3 -1.137 2.234 1.126
C4 -0.712 1.126 0.410
C5 -1.541 0.010 0.254
C6 -1.111 -1.179 -0.499
C7 0.039 -1.299 -1.123
C8 1.194 -1.408 -1.728
C9 2.456 -1.900 -1.072
Si10 3.619 -0.466 -0.728
C11 -2.809 0.032 0.836
C12 -3.252 1.135 1.558
H13 -0.507 3.101 1.257
H14 0.275 1.120 -0.033
H15 -1.811 -2.007 -0.534
H16 1.265 -1.089 -2.764
H17 2.959 -2.622 -1.720
H18 2.223 -2.404 -0.134
H19 4.902 -0.949 -0.180
H20 3.876 0.274 -1.980
H21 2.987 0.450 0.243
H22 -3.460 -0.826 0.724
H23 -4.231 1.161 2.011